**Vibrations, calculated (gas phase, harmonic)**

CC[C@@H]1CC[C@@H](NC(C)=O)C1, C9H17NO:

Harmonic vibrations (cm^-1): 2, 50, 53, 75, 108, 140, 176, 204, 251, 311, 360, 374, 405, 442, 474, 557, 604, 648, 688, 779, 822, 867, 883, 912, 954, 958, 980, 1006, 1008, 1038, 1059, 1066, 1081, 1127, 1137, 1163, 1223, 1227, 1246, 1273, 1277, 1302, 1320, 1326, 1338, 1353, 1374, 1394, 1407, 1410, 1418, 1479, 1487, 1491, 1493, 1497, 1508, 1512, 1515, 1540, 1741, 2988, 3018, 3029, 3035, 3036, 3042, 3056, 3058, 3090, 3097, 3109, 3113, 3117, 3124, 3139, 3150, 3656
Zero-point energy: 662.6 kJ/mol
Entropy at 298.15 K (vibrations below 60 cm^-1 counted as 60): 466.5 J/(mol K)
Rotational constants (GHz): 1.720, 0.611, 0.514

CC[C@@H]1CC[C@H](S(C)(=O)=O)C1, C8H16O2S:

Harmonic vibrations (cm^-1): 37, 65, 77, 144, 177, 198, 210, 233, 256, 283, 323, 375, 394, 433, 507, 514, 545, 630, 696, 776, 786, 837, 886, 928, 942, 958, 966, 976, 979, 1001, 1058, 1062, 1087, 1141, 1150, 1178, 1179, 1236, 1242, 1268, 1295, 1302, 1312, 1339, 1346, 1351, 1360, 1369, 1376, 1409, 1418, 1463, 1464, 1488, 1492, 1498, 1509, 1511, 1514, 2998, 3024, 3036, 3036, 3045, 3061, 3064, 3065, 3086, 3104, 3108, 3111, 3118, 3121, 3167, 3174
Zero-point energy: 621.3 kJ/mol
Entropy at 298.15 K (vibrations below 60 cm^-1 counted as 60): 453.5 J/(mol K)
Rotational constants (GHz): 1.892, 0.568, 0.503

CC[C@@H]1CC[C@H](SC)C1, C8H16S:

Harmonic vibrations (cm^-1): 21, 73, 86, 114, 156, 180, 209, 246, 306, 331, 415, 428, 499, 586, 740, 769, 783, 820, 871, 934, 948, 954, 962, 975, 991, 1018, 1046, 1059, 1098, 1142, 1150, 1192, 1223, 1249, 1278, 1286, 1294, 1322, 1331, 1342, 1348, 1358, 1374, 1404, 1417, 1476, 1490, 1491, 1493, 1496, 1508, 1514, 1516, 3000, 3019, 3024, 3033, 3035, 3037, 3041, 3057, 3059, 3094, 3095, 3108, 3114, 3116, 3126, 3143
Zero-point energy: 594.6 kJ/mol
Entropy at 298.15 K (vibrations below 60 cm^-1 counted as 60): 431.6 J/(mol K)
Rotational constants (GHz): 3.321, 0.642, 0.567

CN(C)[C@@H]1CC[C@@H](N(C)C)C1, C9H20N2:

Harmonic vibrations (cm^-1): 35, 85, 140, 146, 189, 239, 260, 262, 263, 288, 322, 323, 350, 417, 440, 482, 495, 515, 557, 593, 801, 849, 888, 936, 940, 970, 987, 1028, 1066, 1067, 1078, 1083, 1110, 1113, 1138, 1139, 1160, 1172, 1212, 1214, 1250, 1258, 1272, 1298, 1311, 1312, 1324, 1328, 1349, 1371, 1389, 1403, 1441, 1441, 1469, 1471, 1486, 1493, 1498, 1498, 1501, 1502, 1507, 1510, 1513, 1519, 1519, 2892, 2892, 2930, 2930, 2936, 2936, 3036, 3040, 3057, 3083, 3083, 3085, 3085, 3104, 3108, 3111, 3132, 3133, 3135, 3136
Zero-point energy: 756.2 kJ/mol
Entropy at 298.15 K (vibrations below 60 cm^-1 counted as 60): 440.0 J/(mol K)
Rotational constants (GHz): 2.394, 0.578, 0.486